## Computed bonds broken and formed (isolated molecules, 298.15 K, bond dissociation enthalpies in kcal/mol, ±0.5 kcal/mol)

C#CCSCSC + hydrogen, [H][H] -> C#CCS + dimethyl sulfide, CSC; broken S-C in C#CCSCSC 69.2, H-H in hydrogen, [H][H] 104.1; formed S-H in C#CCS 87.6, C-H in dimethyl sulfide, CSC 93.5; ΔH 173.3 - 181.1 = -7.8 kcal/mol

C=Cc1cscc1C=C + chlorine, ClCl -> C=Cc1cscc1Cl + vinyl chloride, C=CCl; broken C-C in C=Cc1cscc1C=C 116.6, Cl-Cl in chlorine, ClCl 57.8; formed C-Cl in C=Cc1cscc1Cl 96.8, C-Cl in vinyl chloride, C=CCl 94.6; ΔH 174.4 - 191.4 = -17.0 kcal/mol